Reaction energies, calculated (gas phase, 298.15 K, from a machine-learned potential, ±0.7 kcal/mol):

{"reaction": "NC1CCN(NC(=O)CCl)CC1 + hydrogen chloride, Cl -> CC(=O)NN1CCC(N)CC1 + chlorine, ClCl", "type": "reverse of the chlorination of a saturated carbon", "reaction_enthalpy_kcal_per_mol": 25.6}
{"reaction": "CC(=O)NN1CCC(N)(Cl)CC1 + hydrogen chloride, Cl -> CC(=O)NN1CCC(N)CC1 + chlorine, ClCl", "type": "reverse of the chlorination of a saturated carbon", "reaction_enthalpy_kcal_per_mol": 35.9}